**Calculated conformers (isolated molecules, atoms numbered as in the SMILES, hydrogens last, ±0.4 kJ/mol)**

N#C/C=N\C(=O)CCC#N:

conformer: shape | energy above the lowest (kJ/mol)
1: C3-N4-C5-O6 82°; N4-C5-C7-C8 -175°; C5-C7-C8-C9 180° | 0.0
2: C3-N4-C5-O6 84°; N4-C5-C7-C8 -168°; C5-C7-C8-C9 72° | 3.2
3: C3-N4-C5-O6 75°; N4-C5-C7-C8 82°; C5-C7-C8-C9 -73° | 5.3
4: C3-N4-C5-O6 80°; N4-C5-C7-C8 -13°; C5-C7-C8-C9 71° | 7.4

N#C/C=N\C(=O)CCC(=O)O:

1: C3-N4-C5-O6 60°; N4-C5-C7-C8 143°; C5-C7-C8-C9 -65°; C7-C8-C9-O10 0°; C8-C9-O11-H17 -178° | 0.0
2: C3-N4-C5-O6 84°; N4-C5-C7-C8 -173°; C5-C7-C8-C9 69°; C7-C8-C9-O10 16°; C8-C9-O11-H17 -179° | 2.4
3: C3-N4-C5-O6 86°; N4-C5-C7-C8 -178°; C5-C7-C8-C9 179°; C7-C8-C9-O10 -3°; C8-C9-O11-H17 180° | 4.7
4: C3-N4-C5-O6 -67°; N4-C5-C7-C8 -163°; C5-C7-C8-C9 61°; C7-C8-C9-O10 -166°; C8-C9-O11-H17 -176° | 5.5